Computed electron affinities of radicals (gas phase, 298.15 K, machine-learned potential, ±1.8 kJ/mol)

| radical | anion | electron affinity (kJ/mol) |
| --- | --- | --- |
| CN(C)[N]C(=O)O | CN(C)[N-]C(=O)O | 185 |
| C[N]C(=O)O | C[N-]C(=O)O | 260 |
| CC[N]C(=O)O | CC[N-]C(=O)O | 264 |
| COC(=O)N([S])C(=O)O | COC(=O)N([S-])C(=O)O | 276 |
| CNC([O])=O | CNC(=O)[O-] | 316 |
| CCNC([O])=O | CCNC(=O)[O-] | 319 |
| CN(C)NC([O])=O | CN(C)NC(=O)[O-] | 338 |
| COC(=O)N(S)C([O])=O | COC(=O)N(S)C(=O)[O-] | 403 |
| COC(=O)N(F)C([O])=O | COC(=O)N(F)C(=O)[O-] | 422 |